# Computed geometry and vibrations (isolated molecules, Å, at the energy minimum)

## O=C1C=CC(=O)C(c2cccs2)=C1, C10H6O2S

19
C10H6O2S
O -1.4619 -1.5335 3.1276
C -0.7207 -1.5043 2.1576
C 0.2441 -2.5941 1.9067
C 1.0399 -2.5590 0.8324
C 0.9887 -1.4448 -0.1365
O 1.6910 -1.4702 -1.1315
C 0.0531 -0.3098 0.1269
C 0.0323 0.8319 -0.7790
C -0.5747 2.0455 -0.5290
C -0.4775 2.9501 -1.6075
C 0.2023 2.4105 -2.6669
S 0.7423 0.8253 -2.3527
C -0.7616 -0.3882 1.2048
H 0.2577 -3.4025 2.6241
H 1.7523 -3.3389 0.6024
H -1.0587 2.2811 0.4066
H -0.8826 3.9495 -1.5986
H 0.4299 2.8764 -3.6109
H -1.4957 0.3749 1.4234

Harmonic vibrations (cm^-1): 31, 68, 106, 144, 206, 270, 282, 308, 406, 429, 465, 498, 536, 569, 629, 633, 658, 723, 761, 789, 800, 822, 838, 859, 878, 918, 924, 976, 1014, 1080, 1097, 1109, 1197, 1250, 1276, 1320, 1351, 1400, 1422, 1457, 1553, 1617, 1656, 1703, 1716, 3196, 3197, 3213, 3214, 3229, 3250
Zero-point energy: 83.0 kcal/mol
Entropy at 298.15 K (vibrations below 60 cm^-1 counted as 60): 428.3 J/(mol K)
Rotational constants (GHz): 1.575, 0.484, 0.372

## C=C[C@H]1C=CC=CC1=O, C8H8O

17
C8H8O
C -1.5601 1.7534 -0.6899
C -0.4582 1.7428 0.0570
C 0.0883 0.5391 0.7933
C -0.8377 -0.6329 0.7638
C -0.5206 -1.7782 0.1467
C 0.7612 -1.9356 -0.5264
C 1.7048 -0.9754 -0.5028
C 1.4879 0.2722 0.2369
O 2.3756 1.0892 0.3972
H -1.8704 2.6561 -1.1953
H -2.1735 0.8729 -0.8204
H 0.1491 2.6341 0.1529
H 0.2463 0.8457 1.8325
H -1.7965 -0.5180 1.2525
H -1.2134 -2.6075 0.1369
H 0.9528 -2.8626 -1.0503
H 2.6644 -1.0953 -0.9845

Harmonic vibrations (cm^-1): 44, 107, 184, 221, 341, 428, 457, 467, 544, 581, 618, 695, 747, 794, 846, 916, 942, 967, 991, 998, 1008, 1013, 1031, 1113, 1159, 1187, 1235, 1268, 1307, 1345, 1409, 1446, 1454, 1615, 1682, 1686, 1728, 3025, 3152, 3173, 3177, 3181, 3202, 3210, 3244
Zero-point energy: 85.7 kcal/mol
Entropy at 298.15 K (vibrations below 60 cm^-1 counted as 60): 368.7 J/(mol K)
Rotational constants (GHz): 2.206, 1.784, 1.158

## CC(=O)N[C@H]1C=CC=CC1=O, C8H9NO2

20
C8H9NO2
C -0.1557 0.6685 3.4096
C -0.1614 -0.1686 2.1562
O -0.3572 -1.3722 2.1697
N 0.0642 0.5074 0.9973
C 0.2872 -0.2060 -0.2333
C -0.9274 -0.8818 -0.7978
C -1.0588 -1.0426 -2.1216
C -0.0820 -0.4774 -3.0418
C 0.9126 0.3332 -2.6269
C 0.9949 0.7137 -1.2159
O 1.5921 1.7018 -0.8294
H -0.2211 1.7340 3.2029
H 0.7663 0.4680 3.9527
H -0.9877 0.3635 4.0374
H 0.4507 1.4382 1.0253
H 1.0094 -1.0221 -0.0551
H -1.6219 -1.3071 -0.0889
H -1.8957 -1.5912 -2.5285
H -0.1930 -0.6853 -4.0977
H 1.5847 0.8257 -3.3141

Harmonic vibrations (cm^-1): 37, 68, 79, 108, 146, 244, 274, 329, 427, 456, 494, 525, 543, 556, 620, 645, 705, 737, 782, 838, 919, 967, 986, 988, 1007, 1015, 1061, 1067, 1155, 1164, 1196, 1218, 1272, 1310, 1337, 1406, 1412, 1443, 1479, 1494, 1537, 1603, 1676, 1732, 1747, 2931, 3059, 3139, 3159, 3182, 3200, 3214, 3221, 3596
Zero-point energy: 99.4 kcal/mol
Entropy at 298.15 K (vibrations below 60 cm^-1 counted as 60): 423.7 J/(mol K)
Rotational constants (GHz): 2.232, 0.755, 0.590

## C[C@H]1C=CC=CC1=O, C7H8O

16
C7H8O
C -1.5449 1.3039 -0.1422
C -0.1718 0.8277 0.3511
C -0.3074 -0.3870 1.2123
C 0.2989 -1.5466 0.9261
C 1.1519 -1.6711 -0.2463
C 1.3711 -0.6400 -1.0848
C 0.7587 0.6704 -0.8451
O 0.9744 1.6183 -1.5808
H -1.4205 2.1874 -0.7630
H -2.0275 0.5246 -0.7315
H -2.1901 1.5451 0.7009
H 0.2596 1.6359 0.9507
H -0.9440 -0.3027 2.0844
H 0.1656 -2.4100 1.5620
H 1.6206 -2.6272 -0.4385
H 2.0054 -0.7286 -1.9551

Harmonic vibrations (cm^-1): 29, 197, 237, 274, 376, 461, 466, 515, 570, 684, 736, 758, 844, 873, 942, 988, 990, 1008, 1030, 1084, 1115, 1163, 1192, 1258, 1282, 1350, 1395, 1414, 1453, 1502, 1510, 1613, 1684, 1722, 3024, 3044, 3121, 3145, 3167, 3178, 3201, 3208
Zero-point energy: 82.6 kcal/mol
Entropy at 298.15 K (vibrations below 60 cm^-1 counted as 60): 349.8 J/(mol K)
Rotational constants (GHz): 3.013, 2.314, 1.420

## NC(=O)[C@H]1C=CC=CC1=O, C7H7NO2

17
C7H7NO2
N 1.1487 -2.4045 0.6087
C 0.8628 -1.2092 1.1633
O 1.3891 -0.7839 2.1722
C -0.2718 -0.4191 0.4719
C -0.3920 0.9431 1.0731
C -0.5818 2.0372 0.3249
C -0.6313 1.9489 -1.1233
C -0.4746 0.7806 -1.7769
C -0.2513 -0.4675 -1.0543
O -0.0921 -1.5228 -1.6534
H 1.9370 -2.9011 0.9825
H 0.8007 -2.6063 -0.3166
H -1.1824 -0.9765 0.7348
H -0.3116 1.0013 2.1479
H -0.6797 3.0073 0.7894
H -0.7830 2.8583 -1.6892
H -0.4867 0.7143 -2.8550

Harmonic vibrations (cm^-1): 36, 58, 191, 259, 335, 385, 421, 457, 484, 518, 563, 581, 608, 681, 722, 734, 799, 825, 908, 979, 991, 1000, 1011, 1067, 1145, 1163, 1173, 1195, 1252, 1310, 1359, 1408, 1453, 1611, 1616, 1678, 1712, 1767, 2989, 3182, 3202, 3212, 3222, 3527, 3697
Zero-point energy: 82.2 kcal/mol
Entropy at 298.15 K (vibrations below 60 cm^-1 counted as 60): 383.5 J/(mol K)
Rotational constants (GHz): 2.203, 1.263, 0.841